Calculated positions (pm), relaxed positions (pm), forces (nN, ±0.014) and work on the way back, half of force times distance (zJ), distorted molecules. Atoms in the order of the SMILES, hydrogens last

CC(=O)N[C@@H](CF)CC=O

20
positions, relaxed positions, forces, work
C -223.3 67.7 185.1 -230.4 74.2 185.3 -2.467 4.632 2.375 24
C -153.6 84.8 56.3 -158.5 90.2 53.7 -11.458 1.738 12.410 17
O -189.1 160.6 -18.1 -195.0 170.1 -30.7 -7.920 14.788 -13.499 179
N -59.4 18.3 34.4 -50.5 9.0 36.0 23.058 -20.200 0.894 197
C 26.2 19.6 -86.8 33.5 19.5 -81.2 4.509 -2.314 5.391 32
C 153.4 98.7 -50.8 154.9 105.1 -48.6 -7.359 5.265 3.908 16
F 231.0 118.1 -151.1 235.1 116.0 -161.6 4.636 -0.222 -6.000 41
C 77.3 -115.0 -142.2 71.9 -117.1 -136.0 -17.169 -6.758 21.768 121
C 154.2 -211.2 -40.7 140.3 -209.0 -38.8 -5.112 3.607 5.980 45
O 146.8 -185.2 86.2 149.8 -188.7 80.2 1.672 -2.497 -8.014 31
H -182.9 -13.8 236.2 -195.6 -11.2 242.8 0.412 -1.649 2.406 3
H -219.8 169.8 240.3 -215.8 164.9 243.6 1.156 -2.901 -0.843 8
H -332.7 64.8 177.2 -336.8 64.2 165.6 0.590 -1.113 -0.903 4
H -19.8 -48.7 115.1 -17.8 -48.6 111.7 -1.771 3.141 -4.348 6
H -26.4 70.0 -155.1 -25.4 72.1 -156.1 -3.088 2.896 -4.608 4
H 122.5 205.1 -17.5 122.7 205.1 -20.0 0.060 -2.553 -0.138 0
H 201.3 55.0 29.7 214.6 60.8 30.9 1.852 -1.798 2.425 9
H -19.6 -180.3 -170.3 -17.1 -169.8 -171.8 3.451 1.838 0.663 13
H 126.7 -105.4 -211.6 137.2 -105.5 -222.8 14.019 3.272 -20.803 190
H 177.6 -311.2 -83.7 182.4 -301.2 -82.4 0.931 0.829 0.935 7

Sum of the work: 946 zJ. Energy above the relaxed shape: 838 zJ

C=C[C@@H](C#N)O/C=C\C1CC1

22
positions, relaxed positions, forces, work
C 218.4 287.3 -191.8 215.9 290.2 -194.1 -1.714 6.159 -4.329 16
C 203.8 200.7 -100.9 204.2 197.4 -99.8 -0.462 -6.140 5.589 13
C 93.9 193.8 4.1 95.4 192.8 3.3 0.959 0.655 -0.204 0
C -6.2 299.6 -14.9 -4.3 300.1 -15.6 -0.099 0.540 0.080 0
N -81.5 386.0 -30.0 -82.4 384.2 -29.5 -0.039 -0.100 -0.007 0
O 35.0 67.5 -2.8 34.7 65.4 -4.0 -0.233 -1.197 -0.177 1
C -45.9 35.4 104.4 -47.6 35.3 102.1 -0.525 -2.676 -1.324 2
C -100.6 -88.1 115.8 -100.9 -85.9 115.5 0.823 2.902 0.433 3
C -78.6 -196.1 21.7 -79.2 -198.2 23.0 -0.751 -2.488 0.784 3
C -193.2 -293.7 -0.4 -192.4 -294.7 -1.8 2.113 0.385 0.391 0
C -76.0 -339.8 78.9 -73.8 -338.4 78.5 1.002 0.814 -2.806 2
H 143.8 369.0 -203.4 144.3 370.8 -203.9 1.049 -0.887 0.129 -1
H 297.6 286.8 -262.3 298.2 287.4 -264.0 0.955 -0.213 -0.625 1
H 271.8 115.5 -88.8 275.7 116.6 -91.2 -0.228 0.631 -0.164 0
H 140.4 206.8 103.1 139.1 206.5 102.8 -0.193 0.187 -0.235 0
H -68.3 116.5 167.4 -67.4 116.1 171.4 -0.428 1.181 1.453 2
H -166.7 -103.3 201.2 -165.5 -101.7 200.8 0.266 -0.062 -0.392 0
H -11.7 -180.6 -60.2 -14.6 -177.2 -61.1 0.186 0.453 -0.500 1
H -204.7 -332.2 -96.9 -203.6 -333.9 -101.7 -0.167 -0.762 -1.994 5
H -283.5 -276.4 49.5 -284.9 -276.2 50.6 -1.693 0.558 1.142 2
H -86.1 -347.1 182.1 -86.6 -349.3 185.2 -0.255 -0.307 2.469 4
H -4.5 -408.4 32.9 -4.2 -407.4 33.5 -0.567 0.370 0.289 0

Sum of the work: 58 zJ. Energy above the relaxed shape: 57 zJ